Reaction thermochemistry (calculated, gas phase, 298.15 K, ±0.03 eV)

reaction: type; heat of reaction (eV); Gibbs energy of reaction (eV); log10 K
COC1CCCC(C)O1 + ClCl -> COC1CCCC(CCl)O1 + Cl: chlorination of a saturated carbon; -1.200; -1.178; 19.9
COC1CCCC(C)O1 + ClCl -> COC1CC(Cl)CC(C)O1 + Cl: chlorination of a saturated carbon; -1.382; -1.360; 23.0
COC1CCCC(C=O)O1 + C#N -> COC1CCCC(C(O)C#N)O1: addition of hydrogen cyanide to the carbonyl group; -0.656; -0.157; 2.7
COC1CCCC(C=O)O1 + O -> COC1CCCC(C(O)O)O1: hydration of the carbonyl group; -0.355; 0.158; -2.7
COC1CCCC(C=O)O1 + CO -> COC1CCCC(C(O)OC)O1: addition of methanol to the carbonyl group; -0.571; 0.001; -0.0
COC1CCCC(C=O)O1 + ClCl -> COC1(Cl)CCCC(C=O)O1 + Cl: chlorination of a saturated carbon; -1.509; -1.471; 24.9
COC1CCCC(CN)O1 + ClCl -> COC1CCCC(Cl)(CN)O1 + Cl: chlorination of a saturated carbon; -1.503; -1.476; 25.0
COC1CCCC(CN)O1 + C -> CN + COC1CCCC(C)O1: exchange of groups with methane; 0.232; 0.135; -2.3
COC1CCCC(CN)O1 + ClCl -> COC1OC(CN)CCC1Cl + Cl: chlorination of a saturated carbon; -1.230; -1.229; 20.8
COC1CCCC(CO)O1 -> COC1CCCC(C=O)O1 + [H][H]: loss of hydrogen from the alcohol; 0.892; 0.487; -8.2
COC1CCCC(CO)O1 + ClCl -> COC1CCCC(Cl)(CO)O1 + Cl: chlorination of a saturated carbon; -1.390; -1.365; 23.1
COC1CCCC(CO)O1 -> C=C1CCCC(OC)O1 + O: loss of water; 0.363; -0.133; 2.3
COC1CCCC(CO)O1 + C -> CO + COC1CCCC(C)O1: exchange of groups with methane; 0.293; 0.197; -3.3
COC1CCCC(N(C)C)O1 + ClCl -> COC1CCCC(Cl)(N(C)C)O1 + Cl: chlorination of a saturated carbon; -1.614; -1.594; 26.9
COC1CCCC(N(C)C)O1 + ClCl -> COC1OC(N(C)C)CCC1Cl + Cl: chlorination of a saturated carbon; -1.361; -1.330; 22.5
COC1CCCC(N)O1 + ClCl -> COC1(Cl)CCCC(N)O1 + Cl: chlorination of a saturated carbon; -1.558; -1.517; 25.6
COC1CCCC(N)O1 + ClCl -> COC1CC(Cl)CC(N)O1 + Cl: chlorination of a saturated carbon; -1.365; -1.344; 22.7
COC1CCCC(NC(C)=O)O1 + ClCl -> COC1OC(NC(C)=O)CCC1Cl + Cl: chlorination of a saturated carbon; -1.418; -1.360; 23.0
COC1CCCC(NC(C)=O)O1 + C -> CC + COC1CCCC(NC=O)O1: exchange of groups with methane; 0.279; 0.299; -5.1
COC1CCCC(NC(C)=O)O1 + O -> CC(=O)O + COC1CCCC(N)O1: hydrolysis of the C(=O)-N bond; 0.030; -0.002; 0.0
COC1CCCC(NC(C)=O)O1 + ClCl -> COC1CCCC(Cl)(NC(C)=O)O1 + Cl: chlorination of a saturated carbon; -1.412; -1.358; 23.0
COC1CCCC(O)O1 + ClCl -> COC1OC(O)CCC1Cl + Cl: chlorination of a saturated carbon; -1.282; -1.236; 20.9
COC1CCCC(O)O1 + ClCl -> COC1CCC(Cl)C(O)O1 + Cl: chlorination of a saturated carbon; -1.285; -1.264; 21.4
COC1CCCC(O)O1 -> COC1CCCC(=O)O1 + [H][H]: loss of hydrogen from the alcohol; 0.305; -0.092; 1.6
COC1CCCC(O)O1 -> COC1CCC=CO1 + O: loss of water; 0.568; 0.069; -1.2